# Enthalpies of isomers (calculated, gas phase, 298.15 K, machine-learned potential, ±2 kJ/mol)

## C4H5N3O

| isomer | ΔH relative to the lowest isomer listed (kJ/mol) |
| --- | --- |
| Nc1cnc(O)nc1 | 0.0 |
| Nc1cnc(O)cn1 | 1.9 |
| Nc1cc(C=O)[nH]n1 | 72.0 |
| N#CC[C@](N)(O)C#N | 77.7 |
| OCc1ccnnn1 | 223.7 |
| c1cn([C@H]2CO2)nn1 | 255.2 |

## C6H11N3O4

| isomer | ΔH relative to the lowest isomer listed (kJ/mol) |
| --- | --- |
| CC(=O)OCNC(=O)NCC(N)=O | 0.0 |
| COC(=O)CNC(=O)[C@H](N)C(N)=O | 34.4 |
| CC(=O)NCN(C)C(=O)C[N+](=O)[O-] | 366.7 |

## C7H8N2O2S

| isomer | ΔH relative to the lowest isomer listed (kJ/mol) |
| --- | --- |
| COC(=O)c1nccc(SC)n1 | 0.0 |
| COC(=O)c1ccc(SC)nn1 | 84.6 |
| C=Cc1ccnc(S(C)(=O)=O)n1 | 103.3 |